Calculated electron affinities of radicals (gas phase, 298.15 K, ±0.5 kcal/mol)

radical	anion	electron affinity (kcal/mol)
C=CC(NC=C[CH]C#N)C1CO1	C=CC(NC=C[CH-]C#N)C1CO1	34.6
C=CC([N]C=CCC#N)C1CO1	C=CC([N-]C=CCC#N)C1CO1	47.2
[C]#Cc1ncccc1C	[C-]#Cc1ncccc1C	77.8